Electron affinities of radicals (computed, gas phase, 298.15 K, ±2 kJ/mol)

radical	anion	electron affinity (kJ/mol)
[O]CC1CCCC1Cc1ccccc1	[O-]CC1CCCC1Cc1ccccc1	205
[O]C1CCCC1c1ccccc1	[O-]C1CCCC1c1ccccc1	213
[O]CC1CCCC1F	[O-]CC1CCCC1F	213
[O]CC1CCCC1CO	[O-]CC1CCCC1CO	268